## Conformers (computed, isolated molecules, atoms numbered as in the SMILES, hydrogens last, ±0.1 kcal/mol)

### N#CC(=O)/C=C/[C@@H](O)C#N

conformer: shape | ΔE (kcal/mol)
1: C2-C3-C5-C6 0°; C5-C6-C7-O8 -125°; C6-C7-O8-H14 64° | 0.00
2: C2-C3-C5-C6 -2°; C5-C6-C7-O8 0°; C6-C7-O8-H14 179° | 0.04
3: C2-C3-C5-C6 -1°; C5-C6-C7-O8 127°; C6-C7-O8-H14 174° | 1.34
4: C2-C3-C5-C6 177°; C5-C6-C7-O8 0°; C6-C7-O8-H14 179° | 1.52
5: C2-C3-C5-C6 1°; C5-C6-C7-O8 123°; C6-C7-O8-H14 -64° | 2.11

14
N#CC(=O)/C=C/[C@@H](O)C#N conformer 1, 0.00 kcal/mol
N -0.458 3.624 -0.241
C -0.815 2.628 -0.709
C -1.251 1.338 -1.290
O -2.114 1.319 -2.134
C -0.581 0.133 -0.777
C 0.372 0.188 0.157
C 1.083 -1.003 0.739
O 0.984 -1.019 2.145
C 0.609 -2.268 0.146
N 0.199 -3.245 -0.315
H -0.917 -0.800 -1.214
H 0.683 1.137 0.580
H 2.149 -0.916 0.527
H 0.058 -1.116 2.387

14
N#CC(=O)/C=C/[C@@H](O)C#N conformer 2, 0.04 kcal/mol
N -0.838 -3.253 -1.467
C -0.689 -2.763 -0.429
C -0.506 -2.110 0.888
O -0.571 -2.770 1.897
C -0.257 -0.663 0.867
C -0.162 0.021 -0.274
C 0.083 1.501 -0.323
O 0.185 2.001 0.985
C 1.308 1.773 -1.107
N 2.260 2.013 -1.717
H -0.149 -0.189 1.832
H -0.265 -0.471 -1.234
H -0.750 1.964 -0.863
H 0.351 2.946 0.946

14
N#CC(=O)/C=C/[C@@H](O)C#N conformer 3, 1.34 kcal/mol
N 3.472 -0.890 -0.483
C 2.850 -0.164 0.169
C 2.042 0.758 0.995
O 2.580 1.462 1.816
C 0.592 0.755 0.751
C 0.017 -0.020 -0.171
C -1.464 -0.027 -0.412
O -1.658 0.190 -1.791
C -2.030 -1.326 0.012
N -2.495 -2.334 0.335
H 0.026 1.432 1.377
H 0.600 -0.687 -0.796
H -1.938 0.751 0.191
H -2.593 0.100 -1.994

14
N#CC(=O)/C=C/[C@@H](O)C#N conformer 4, 1.52 kcal/mol
N 2.807 -2.337 -2.394
C 1.797 -2.112 -1.876
C 0.521 -1.799 -1.203
O -0.437 -2.517 -1.366
C 0.542 -0.587 -0.359
C -0.577 -0.195 0.249
C -0.650 1.010 1.136
O 0.612 1.624 1.197
C -1.682 1.941 0.628
N -2.483 2.686 0.254
H 1.468 -0.040 -0.260
H -1.491 -0.762 0.120
H -0.981 0.681 2.128
H 0.552 2.408 1.748

### N#CC(=O)/C=C\[C@@H](O)C#N

1: C2-C3-C5-C6 166°; C5-C6-C7-O8 74°; C6-C7-O8-H14 -78°; hydrogen bond O8-H···O4 2.05 Å | 0.00
2: C2-C3-C5-C6 -175°; C5-C6-C7-O8 162°; C6-C7-O8-H14 180° | 0.09
3: C2-C3-C5-C6 -166°; C5-C6-C7-O8 -61°; C6-C7-O8-H14 67°; hydrogen bond O8-H···O4 1.91 Å | 0.13
4: C2-C3-C5-C6 -1°; C5-C6-C7-O8 156°; C6-C7-O8-H14 -178° | 2.24
5: C2-C3-C5-C6 29°; C5-C6-C7-O8 49°; C6-C7-O8-H14 -163° | 2.38

14
N#CC(=O)/C=C\[C@@H](O)C#N conformer 1, 0.00 kcal/mol
N 0.159 3.598 2.209
C -0.052 2.580 1.701
C -0.303 1.295 1.024
O -1.032 0.477 1.547
C 0.381 1.132 -0.265
C 0.501 -0.049 -0.889
C -0.052 -1.360 -0.364
O -1.453 -1.437 -0.485
C 0.529 -2.476 -1.126
N 1.032 -3.322 -1.731
H 0.816 2.021 -0.698
H 1.024 -0.079 -1.836
H 0.253 -1.482 0.679
H -1.801 -0.898 0.235

14
N#CC(=O)/C=C\[C@@H](O)C#N conformer 2, 0.09 kcal/mol
N 4.075 1.179 -0.615
C 3.018 0.831 -0.297
C 1.658 0.396 0.079
O 1.436 0.021 1.208
C 0.661 0.474 -0.999
C -0.638 0.221 -0.805
C -1.292 -0.171 0.493
O -2.669 0.084 0.325
C -1.045 -1.602 0.775
N -0.895 -2.726 0.999
H 1.017 0.758 -1.979
H -1.329 0.293 -1.634
H -0.866 0.401 1.319
H -3.131 -0.158 1.131

14
N#CC(=O)/C=C\[C@@H](O)C#N conformer 3, 0.13 kcal/mol
N 1.937 -1.235 -3.298
C 1.246 -0.815 -2.470
C 0.399 -0.260 -1.401
O -0.808 -0.289 -1.522
C 1.140 0.300 -0.261
C 0.600 0.605 0.928
C -0.855 0.456 1.343
O -1.746 1.223 0.584
C -1.216 -0.980 1.369
N -1.475 -2.106 1.397
H 2.202 0.438 -0.413
H 1.265 0.993 1.688
H -0.947 0.820 2.365
H -1.742 0.850 -0.308

14
N#CC(=O)/C=C\[C@@H](O)C#N conformer 4, 2.24 kcal/mol
N -1.821 -0.207 -2.071
C -1.782 -0.599 -0.983
C -1.755 -1.085 0.411
O -2.652 -1.805 0.789
C -0.652 -0.679 1.292
C 0.408 0.092 1.019
C 0.798 0.787 -0.261
O 1.625 1.861 0.133
C 1.529 -0.154 -1.139
N 2.113 -0.879 -1.824
H -0.750 -1.095 2.285
H 1.130 0.263 1.808
H -0.073 1.142 -0.810
H 1.883 2.356 -0.649

### C=C[C@@H](OC/C=C/[Si](C)(C)C)OC(F)(F)F

1: C1-C2-C3-O4 128°; C2-C3-O4-C5 -168°; C3-O4-C5-C6 73°; O4-C5-C6-C7 -121°; C6-C7-Si8-C9 -118° | 0.00
2: C1-C2-C3-O4 11°; C2-C3-O4-C5 -166°; C3-O4-C5-C6 72°; O4-C5-C6-C7 -123°; C6-C7-Si8-C9 0° | 0.18
3: C1-C2-C3-O4 9°; C2-C3-O4-C5 -166°; C3-O4-C5-C6 -81°; O4-C5-C6-C7 136°; C6-C7-Si8-C9 0° | 1.41
4: C1-C2-C3-O4 -127°; C2-C3-O4-C5 -168°; C3-O4-C5-C6 -180°; O4-C5-C6-C7 -127°; C6-C7-Si8-C9 -118° | 1.48
5: C1-C2-C3-O4 19°; C2-C3-O4-C5 68°; C3-O4-C5-C6 -157°; O4-C5-C6-C7 129°; C6-C7-Si8-C9 2° | 2.04